**Computed enthalpies of isomers (isolated molecules, 298.15 K, ±1 kJ/mol)**

**C9H10O4**

isomer	ΔH relative to the lowest isomer listed (kJ/mol)
C#CC[C@@H]1COC(=O)[C@H]1OC(C)=O	0
C#CC[C@@H]1COC(=O)[C@@H]1OC(C)=O	1

**C14H20N2**

isomer	ΔH relative to the lowest isomer listed (kJ/mol)
c1nncc2c1CC[C@@H]1CCCC[C@H]1CC2	0
c1nncc2c1CC[C@H]1CCCC[C@H]1CC2	4

**C6H9N**

isomer	ΔH relative to the lowest isomer listed (kJ/mol)
C=CC/C=C/C=N	0
C=CC/C=C\C=N	9

**C4H5BrFN**

isomer	ΔH relative to the lowest isomer listed (kJ/mol)
FC/C=C/C=N/Br	0
FC/C=C/C=N\Br	3
FC/C=C\C=N\Br	9
FC/C=C\C=N/Br	15

**C13H20N4O3S2**

isomer	ΔH relative to the lowest isomer listed (kJ/mol)
Cc1nc(C(=O)O)c(S[C@@H]2CNC[C@H]2OC[C@@H]2CCSN2)[nH]1	0
Cc1nc(C(=O)O)c(S[C@@H]2CNC[C@@H]2OC[C@H]2CCSN2)[nH]1	1
Cc1nc(C(=O)O)c(S[C@@H]2CNC[C@@H]2OC[C@@H]2CCSN2)[nH]1	6
Cc1nc(C(=O)O)c(S[C@@H]2CNC[C@H]2OC[C@H]2CCSN2)[nH]1	14

**C11H13NO**

isomer	ΔH relative to the lowest isomer listed (kJ/mol)
O/C(=C\c1ccncc1)CC1CC1	0
O/C(=C/c1ccncc1)CC1CC1	9